## Molecules in contact, calculated (gas phase, best geometry found, against the relaxed molecules far apart, machine-learned potential, ±0.004 eV)

pair,binding energy (eV)
C[SiH2]C(C)(C)C with benzene (c1ccccc1),0.143
dimethyl sulfide (CSC) with aniline (Nc1ccccc1),0.214
O=C/C=C/CBr with ethylene oxide (C1CO1),0.250
OC(O)(S)CBr with acetaldehyde (CC=O),0.292
C=C[C@@H](F)CS with 2-pyridone (O=c1cccc[nH]1),0.400
C#CC(=O)O with methylamine (CN),0.592

23
CSC and Nc1ccccc1, binding energy 0.214 eV
C -3.1085 0.2624 -2.4582
S -1.7736 0.9698 -1.4815
C -2.0534 0.0777 0.0555
H -2.9865 -0.8144 -2.5574
H -3.0667 0.7178 -3.4443
H -4.0727 0.4831 -2.0051
H -1.2881 0.3988 0.7581
H -3.0374 0.3121 0.4561
H -1.9615 -0.9958 -0.1006
N 1.1886 -0.9592 -1.3298
C 1.4887 -0.4439 -0.0685
C 1.4299 0.9351 0.1571
C 1.7569 1.4574 1.4011
C 2.1589 0.6228 2.4395
C 2.2299 -0.7475 2.2136
C 1.8966 -1.2788 0.9742
H 0.9916 -1.9466 -1.3284
H 0.4652 -0.4423 -1.8103
H 1.1287 1.5907 -0.6493
H 1.7013 2.5259 1.5569
H 2.4164 1.0333 3.4048
H 2.5440 -1.4110 3.0072
H 1.9515 -2.3475 0.8093

18
O=C/C=C/CBr and C1CO1, binding energy 0.250 eV
O 2.6039 2.4707 -1.0328
C 1.5530 2.0977 -1.5043
C 0.4772 1.4770 -0.7223
C -0.6508 1.0846 -1.3269
C -1.7829 0.4551 -0.6082
Br -1.9945 -1.3914 -1.2323
H 1.3459 2.2068 -2.5845
H 0.6334 1.3450 0.3407
H -0.7596 1.2208 -2.3982
H -1.6025 0.3838 0.4575
H -2.7333 0.9305 -0.8272
C 0.9680 -1.5738 1.1889
C -0.1006 -2.0404 2.0671
O 0.0501 -0.6461 1.7800
H 1.9781 -1.5100 1.5695
H 0.8592 -1.6950 0.1191
H -0.9776 -2.4973 1.6281
H 0.1329 -2.3181 3.0857